Computed bond lengths and angles (gas phase, atoms numbered as in the SMILES, hydrogens last)

CC[C@@H](C)[N@@]1C[C@@]1(/C=C/c1ccccn1)NC

| bond | length (Å) |
| --- | --- |
| C1-C2 | 1.522 |
| C2-C3 | 1.524 |
| C3-C4 | 1.519 |
| C3-N5 | 1.462 |
| N5-C6 | 1.458 |
| C6-C7 | 1.489 |
| C7-C8 | 1.485 |
| C8=C9 | 1.336 |
| C9-C10 | 1.467 |
| C10:C11 | 1.397 |
| C11:C12 | 1.387 |
| C12:C13 | 1.387 |
| C13:C14 | 1.392 |
| C14:N15 | 1.330 |
| C7-N16 | 1.440 |
| N16-C17 | 1.459 |
| C7-N5 | 1.464 |
| N15:C10 | 1.344 |

| angle | value (degrees) |
| --- | --- |
| C1-C2-C3 | 114.7 |
| C2-C3-C4 | 110.3 |
| C2-C3-N5 | 109.2 |
| C4-C3-N5 | 108.4 |
| C3-N5-C6 | 117.3 |
| C3-N5-C7 | 118.4 |
| C6-N5-C7 | 61.3 |
| N5-C6-C7 | 59.6 |
| C6-C7-C8 | 121.2 |
| C6-C7-N16 | 114.8 |
| C6-C7-N5 | 59.2 |
| C8-C7-N16 | 115.8 |
| C8-C7-N5 | 115.3 |
| N16-C7-N5 | 118.9 |

CC[C@@H](C)[N@@]1C[C@@]1(/C=C\c1ccccn1)NC

| bond | length (Å) |
| --- | --- |
| C1-C2 | 1.523 |
| C2-C3 | 1.527 |
| C3-C4 | 1.519 |
| C3-N5 | 1.464 |
| N5-C6 | 1.452 |
| C6-C7 | 1.493 |
| C7-C8 | 1.490 |
| C8=C9 | 1.345 |
| C9-C10 | 1.468 |
| C10:C11 | 1.402 |
| C11:C12 | 1.384 |
| C12:C13 | 1.389 |
| C13:C14 | 1.388 |
| C14:N15 | 1.334 |
| C7-N16 | 1.428 |
| N16-C17 | 1.457 |
| C7-N5 | 1.475 |
| N15:C10 | 1.343 |

| angle | value (degrees) |
| --- | --- |
| C1-C2-C3 | 114.8 |
| C2-C3-C4 | 113.2 |
| C2-C3-N5 | 108.4 |
| C4-C3-N5 | 108.3 |
| C3-N5-C6 | 116.7 |
| C3-N5-C7 | 117.9 |
| C6-N5-C7 | 61.4 |
| N5-C6-C7 | 60.1 |
| C6-C7-C8 | 116.8 |
| C6-C7-N16 | 114.4 |
| C6-C7-N5 | 58.6 |
| C8-C7-N16 | 121.2 |
| C8-C7-N5 | 111.2 |
| N16-C7-N5 | 119.1 |

CC[C@@H](C)NC(=O)[C@@H]1[C@@H](NO)[C@@H](C)C[C@@]2(C)N[C@@H]12

| bond | length (Å) |
| --- | --- |
| C1-C2 | 1.522 |
| C2-C3 | 1.522 |
| C3-C4 | 1.522 |
| C3-N5 | 1.455 |
| N5-C6 | 1.356 |
| C6=O7 | 1.223 |
| C6-C8 | 1.517 |
| C8-C9 | 1.547 |
| C9-N10 | 1.461 |
| N10-O11 | 1.448 |
| C9-C12 | 1.528 |
| C12-C13 | 1.521 |
| C12-C14 | 1.528 |
| C14-C15 | 1.518 |
| C15-C16 | 1.503 |
| C15-N17 | 1.479 |
| N17-C18 | 1.479 |
| C18-C8 | 1.507 |
| C18-C15 | 1.480 |

| angle | value (degrees) |
| --- | --- |
| C1-C2-C3 | 113.6 |
| C2-C3-C4 | 112.1 |
| C2-C3-N5 | 109.5 |
| C4-C3-N5 | 110.9 |
| C3-N5-C6 | 122.3 |
| N5-C6-O7 | 122.7 |
| N5-C6-C8 | 114.4 |
| O7-C6-C8 | 122.9 |
| C6-C8-C9 | 109.5 |
| C6-C8-C18 | 109.9 |
| C9-C8-C18 | 112.3 |
| C8-C9-N10 | 112.6 |
| C8-C9-C12 | 110.6 |
| N10-C9-C12 | 110.8 |

CC[C@@H](C)O[C@@](NC(C)=O)(Nc1nnsc1N)c1cncs1

| bond | length (Å) |
| --- | --- |
| C1-C2 | 1.523 |
| C2-C3 | 1.520 |
| C3-C4 | 1.515 |
| C3-O5 | 1.438 |
| O5-C6 | 1.398 |
| C6-N7 | 1.462 |
| N7-C8 | 1.379 |
| C8-C9 | 1.505 |
| C8=O10 | 1.216 |
| C6-N11 | 1.454 |
| N11-C12 | 1.410 |
| C12:N13 | 1.362 |
| N13:N14 | 1.282 |
| N14:S15 | 1.710 |
| S15:C16 | 1.695 |
| C16-N17 | 1.371 |
| C6-C18 | 1.510 |
| C18:C19 | 1.365 |
| C19:N20 | 1.373 |
| N20:C21 | 1.301 |
| C21:S22 | 1.719 |
| C16:C12 | 1.382 |
| S22:C18 | 1.716 |

| angle | value (degrees) |
| --- | --- |
| C1-C2-C3 | 113.1 |
| C2-C3-C4 | 113.8 |
| C2-C3-O5 | 108.0 |
| C4-C3-O5 | 107.4 |
| C3-O5-C6 | 116.7 |
| O5-C6-N7 | 111.0 |
| O5-C6-N11 | 102.6 |
| O5-C6-C18 | 111.5 |
| N7-C6-N11 | 114.4 |
| N7-C6-C18 | 107.6 |
| N11-C6-C18 | 109.7 |
| C6-N7-C8 | 120.3 |
| N7-C8-C9 | 114.1 |
| N7-C8-O10 | 122.7 |

CC[C@@H](C)O[C@H](c1nnsn1)[C@@H](C)c1cc(O)sn1

| bond | length (Å) |
| --- | --- |
| C1-C2 | 1.521 |
| C2-C3 | 1.516 |
| C3-C4 | 1.516 |
| C3-O5 | 1.433 |
| O5-C6 | 1.413 |
| C6-C7 | 1.503 |
| C7:N8 | 1.373 |
| N8:N9 | 1.291 |
| N9:S10 | 1.658 |
| S10:N11 | 1.620 |
| C6-C12 | 1.526 |
| C12-C13 | 1.525 |
| C12-C14 | 1.505 |
| C14:C15 | 1.418 |
| C15:C16 | 1.368 |
| C16-O17 | 1.348 |
| C16:S18 | 1.713 |
| S18:N19 | 1.652 |
| N11:C7 | 1.319 |
| N19:C14 | 1.319 |

| angle | value (degrees) |
| --- | --- |
| C1-C2-C3 | 112.6 |
| C2-C3-C4 | 113.0 |
| C2-C3-O5 | 106.9 |
| C4-C3-O5 | 109.5 |
| C3-O5-C6 | 114.0 |
| O5-C6-C7 | 108.4 |
| O5-C6-C12 | 107.7 |
| C7-C6-C12 | 112.6 |
| C6-C7-N8 | 120.2 |
| C6-C7-N11 | 122.9 |
| N8-C7-N11 | 116.8 |
| C7-N8-N9 | 111.7 |
| N8-N9-S10 | 108.9 |
| N9-S10-N11 | 96.5 |